Vibrations, calculated (gas phase, harmonic):

**C=C[C@@H](NS(=O)(=O)c1ccnn1C(=O)OC)[C@H]1CN[C@@H](N)NC1, C12H20N6O4S**

Frequencies (harmonic, cm-1): 20, 32, 47, 60, 71, 72, 84, 109, 120, 129, 154, 172, 183, 196, 196, 220, 226, 272, 297, 303, 321, 340, 354, 357, 371, 388, 424, 437, 471, 493, 510, 549, 558, 569, 600, 627, 650, 662, 669, 678, 697, 781, 782, 821, 837, 841, 842, 875, 890, 913, 915, 930, 941, 949, 987, 998, 1013, 1019, 1034, 1040, 1073, 1096, 1110, 1126, 1147, 1160, 1161, 1185, 1188, 1194, 1202, 1217, 1217, 1250, 1269, 1292, 1300, 1302, 1319, 1324, 1351, 1361, 1361, 1374, 1393, 1401, 1416, 1418, 1426, 1461, 1462, 1470, 1475, 1494, 1498, 1500, 1507, 1508, 1512, 1568, 1658, 1693, 1802, 2975, 2982, 3041, 3056, 3058, 3068, 3092, 3110, 3143, 3154, 3155, 3192, 3238, 3254, 3288, 3443, 3491, 3532, 3562, 3592
Zero-point energy: 219.8 kcal/mol
Entropy at 298.15 K (vibrations below 60 cm^-1 counted as 60): 651.2 J/(mol K)
Rotational constants (GHz): 0.318, 0.233, 0.173

**CCOc1cc(NN)ccc1OC(=O)c1cnncc1Cl, C13H13ClN4O3**

Frequencies (harmonic, cm-1): 13, 22, 35, 46, 75, 92, 106, 116, 122, 145, 164, 200, 217, 226, 242, 260, 316, 338, 355, 359, 384, 404, 418, 458, 465, 487, 522, 538, 582, 595, 640, 658, 702, 727, 735, 763, 768, 793, 808, 829, 844, 851, 886, 907, 930, 938, 950, 968, 1018, 1019, 1082, 1093, 1134, 1152, 1158, 1163, 1181, 1189, 1218, 1253, 1289, 1290, 1310, 1313, 1315, 1319, 1329, 1356, 1404, 1434, 1458, 1466, 1494, 1510, 1524, 1530, 1554, 1572, 1610, 1654, 1663, 1692, 1812, 3019, 3053, 3064, 3136, 3141, 3186, 3204, 3208, 3215, 3227, 3451, 3567, 3598
Zero-point energy: 161.0 kcal/mol
Entropy at 298.15 K (vibrations below 60 cm^-1 counted as 60): 603.8 J/(mol K)
Rotational constants (GHz): 0.551, 0.144, 0.134

**N#CC/C(=N/O)c1ccc(C#N)cc1, C10H7N3O**

Frequencies (harmonic, cm-1): 22, 57, 72, 101, 137, 156, 211, 239, 302, 315, 360, 402, 408, 431, 462, 472, 544, 553, 610, 628, 651, 737, 758, 805, 853, 862, 930, 939, 982, 996, 1023, 1041, 1096, 1133, 1204, 1225, 1232, 1299, 1313, 1338, 1347, 1401, 1438, 1462, 1548, 1603, 1659, 1698, 2283, 2300, 3064, 3126, 3203, 3206, 3217, 3219, 3832
Zero-point energy: 95.1 kcal/mol
Entropy at 298.15 K (vibrations below 60 cm^-1 counted as 60): 467.3 J/(mol K)
Rotational constants (GHz): 1.211, 0.418, 0.333

**N#CC/C(=N\O)c1ccc(C#N)cc1, C10H7N3O**

Frequencies (harmonic, cm-1): 28, 46, 62, 108, 131, 182, 202, 289, 303, 334, 377, 392, 406, 409, 467, 495, 548, 553, 563, 640, 668, 738, 752, 815, 853, 862, 924, 960, 979, 994, 998, 1039, 1089, 1137, 1203, 1226, 1229, 1306, 1312, 1338, 1351, 1425, 1437, 1474, 1552, 1602, 1658, 1681, 2282, 2300, 3083, 3141, 3196, 3207, 3215, 3223, 3836
Zero-point energy: 95.2 kcal/mol
Entropy at 298.15 K (vibrations below 60 cm^-1 counted as 60): 465.8 J/(mol K)
Rotational constants (GHz): 1.552, 0.358, 0.300

**CNc1cc(C)c(NC)c(CN)c1C(=O)OC, C12H19N3O2**

Frequencies (harmonic, cm-1): 55, 56, 73, 98, 107, 126, 134, 148, 163, 169, 178, 197, 203, 229, 264, 267, 277, 303, 330, 350, 369, 386, 403, 411, 465, 498, 524, 591, 609, 642, 659, 690, 756, 777, 818, 850, 860, 871, 883, 951, 989, 1027, 1043, 1043, 1060, 1082, 1100, 1140, 1153, 1159, 1178, 1184, 1188, 1196, 1218, 1227, 1278, 1298, 1308, 1339, 1364, 1406, 1427, 1438, 1455, 1468, 1476, 1480, 1487, 1494, 1496, 1499, 1503, 1509, 1513, 1526, 1532, 1537, 1563, 1630, 1652, 1656, 1744, 2976, 2996, 3036, 3042, 3063, 3068, 3077, 3082, 3102, 3125, 3135, 3136, 3146, 3174, 3197, 3493, 3530, 3580, 3609
Zero-point energy: 193.5 kcal/mol
Entropy at 298.15 K (vibrations below 60 cm^-1 counted as 60): 571.0 J/(mol K)
Rotational constants (GHz): 0.562, 0.420, 0.255